Distorted molecules, computed positions (Å) and forces (eV/Å, ±0.009). Atoms in the order of the SMILES, hydrogens last

Fc1ccc(S)cc1:

Energy above the relaxed shape: 1.030 eV

| atom | x (Å) | y (Å) | z (Å) | Fx (eV/Å) | Fy (eV/Å) | Fz (eV/Å) |
| --- | --- | --- | --- | --- | --- | --- |
| F1 | 0.022 | -2.765 | 1.167 | 0.220 | -8.328 | 3.790 |
| C2 | -0.005 | -1.690 | 0.676 | -0.365 | 12.953 | -5.893 |
| C3 | 1.107 | -0.733 | 0.713 | -1.103 | -2.343 | 0.571 |
| C4 | 1.073 | 0.526 | 0.130 | -0.362 | -0.363 | 0.024 |
| C5 | -0.077 | 0.974 | -0.519 | -0.024 | 0.036 | -0.018 |
| S6 | -0.157 | 2.561 | -1.299 | -0.003 | -0.016 | -0.015 |
| C7 | -1.189 | 0.138 | -0.601 | 0.420 | -0.244 | 0.271 |
| C8 | -1.156 | -1.136 | -0.044 | 1.248 | -1.908 | 1.364 |
| H9 | 1.985 | -1.092 | 1.230 | 0.268 | 0.212 | 0.016 |
| H10 | 1.947 | 1.161 | 0.179 | 0.009 | -0.056 | 0.028 |
| H11 | 0.549 | 3.221 | -0.376 | 0.009 | 0.017 | 0.010 |
| H12 | -2.087 | 0.487 | -1.091 | -0.023 | -0.059 | 0.017 |
| H13 | -2.008 | -1.797 | -0.098 | -0.293 | 0.100 | -0.164 |

O=C(O)C/C=C\C[SiH3]:

Energy above the relaxed shape: 2.933 eV

| atom | x (Å) | y (Å) | z (Å) | Fx (eV/Å) | Fy (eV/Å) | Fz (eV/Å) |
| --- | --- | --- | --- | --- | --- | --- |
| O1 | 0.379 | 0.954 | 2.070 | 1.465 | -3.061 | -1.867 |
| C2 | 0.872 | -0.206 | 1.791 | -1.537 | 7.578 | 0.246 |
| O3 | 0.654 | -1.087 | 2.691 | 2.414 | -4.476 | -1.257 |
| C4 | 1.693 | -0.428 | 0.547 | 1.237 | -7.024 | 3.464 |
| C5 | 0.963 | -1.240 | -0.445 | -3.022 | -2.257 | -2.349 |
| C6 | 0.015 | -0.734 | -1.280 | 2.558 | 3.052 | 1.699 |
| C7 | -0.207 | 0.766 | -1.318 | -1.389 | 2.025 | -1.739 |
| Si8 | -1.952 | 1.128 | -0.548 | 0.355 | 3.553 | -8.958 |
| H9 | -0.029 | -0.782 | 3.216 | -2.006 | 1.270 | 1.843 |
| H10 | 2.576 | -1.211 | 0.938 | -1.834 | 2.190 | -0.911 |
| H11 | 2.136 | 0.351 | 0.105 | 1.257 | 3.377 | -0.954 |
| H12 | 0.921 | -2.361 | -0.592 | 1.031 | 1.172 | 1.150 |
| H13 | -0.523 | -1.299 | -1.982 | -0.541 | -0.827 | -0.650 |
| H14 | 0.327 | 1.522 | -0.717 | 0.890 | -1.216 | 0.179 |
| H15 | -0.103 | 1.262 | -2.404 | -0.656 | -1.389 | 2.091 |
| H16 | -2.832 | 0.441 | -1.544 | -0.234 | -0.114 | 0.542 |
| H17 | -2.357 | 2.639 | -0.815 | 0.530 | -1.358 | 0.761 |
| H18 | -2.013 | 0.652 | 0.598 | -0.515 | -2.493 | 6.707 |

COCC(=N)[SiH3]:

Energy above the relaxed shape: 0.227 eV

| atom | x (Å) | y (Å) | z (Å) | Fx (eV/Å) | Fy (eV/Å) | Fz (eV/Å) |
| --- | --- | --- | --- | --- | --- | --- |
| C1 | -1.136 | 2.130 | -0.072 | 0.413 | 0.040 | 1.233 |
| O2 | -0.261 | 1.044 | 0.171 | 1.006 | 1.328 | 0.051 |
| C3 | -0.866 | -0.178 | 0.198 | -2.286 | -0.900 | -1.842 |
| C4 | 0.165 | -1.258 | 0.219 | -0.057 | -0.293 | 0.353 |
| N5 | -0.228 | -2.402 | 0.652 | 1.526 | -0.897 | 0.004 |
| Si6 | 1.918 | -0.803 | -0.351 | -0.609 | 0.747 | 0.701 |
| H7 | -1.883 | 2.184 | 0.735 | -0.023 | -0.044 | -0.337 |
| H8 | -1.606 | 2.024 | -1.030 | -0.348 | 0.013 | -0.556 |
| H9 | -0.536 | 3.043 | -0.014 | -0.114 | -0.262 | -0.217 |
| H10 | -1.518 | -0.309 | -0.761 | 0.976 | 0.037 | 1.137 |
| H11 | -1.596 | -0.290 | 1.005 | 0.183 | -0.019 | 0.291 |
| H12 | 0.576 | -3.106 | 0.654 | -1.259 | 1.124 | -0.165 |
| H13 | 2.550 | 0.123 | 0.622 | -0.058 | -0.119 | -0.178 |
| H14 | 1.885 | -0.209 | -1.675 | 0.036 | 0.153 | -0.396 |
| H15 | 2.608 | -2.049 | -0.350 | 0.611 | -0.907 | -0.078 |

O=[N+]([O-])c1ccc([C@H]2O[C@@H]2F)cc1:

Energy above the relaxed shape: 1.357 eV

| atom | x (Å) | y (Å) | z (Å) | Fx (eV/Å) | Fy (eV/Å) | Fz (eV/Å) |
| --- | --- | --- | --- | --- | --- | --- |
| O1 | -0.465 | -3.472 | -2.207 | 0.048 | -1.772 | 0.670 |
| N2 | -0.685 | -2.342 | -2.502 | 0.755 | 3.353 | -0.079 |
| O3 | -0.982 | -1.928 | -3.610 | -0.460 | -0.223 | -0.499 |
| C4 | -0.437 | -1.230 | -1.480 | 0.377 | -3.433 | 1.355 |
| C5 | -0.633 | 0.070 | -1.782 | -1.012 | -0.009 | -2.236 |
| C6 | -0.485 | 0.973 | -0.763 | 1.346 | 3.292 | 1.097 |
| C7 | 0.016 | 0.639 | 0.549 | -2.928 | -3.154 | -5.003 |
| C8 | 0.135 | 1.717 | 1.433 | 2.631 | -2.090 | 4.084 |
| O9 | 0.158 | 1.167 | 2.882 | 0.590 | 1.222 | -0.619 |
| C10 | 1.333 | 1.692 | 2.355 | -2.499 | -0.983 | -1.653 |
| F11 | 1.762 | 2.839 | 2.771 | 0.605 | 2.075 | 1.377 |
| C12 | 0.046 | -0.815 | 0.798 | 1.670 | 4.770 | 2.952 |
| C13 | -0.064 | -1.706 | -0.170 | -1.400 | -0.872 | -3.054 |
| H14 | -0.978 | 0.333 | -2.830 | 0.534 | -0.202 | 1.583 |
| H15 | -0.600 | 2.101 | -1.061 | 0.100 | -2.181 | 0.837 |
| H16 | -0.441 | 2.571 | 1.350 | -0.815 | 1.616 | -0.237 |
| H17 | 2.146 | 1.027 | 2.200 | 0.490 | -0.766 | -0.162 |
| H18 | 0.308 | -1.017 | 1.833 | -0.201 | -0.619 | -0.223 |
| H19 | -0.057 | -2.764 | 0.038 | 0.172 | -0.022 | -0.193 |